Calculated deprotonation enthalpies (gas phase, 298.15 K, ±0.4 kcal/mol)

**NCCNCCc1ccccc1**

ion formed,atom,deprotonation enthalpy (kcal/mol)
NCC[N-]CCc1ccccc1,N,380.7
[NH-]CCNCCc1ccccc1,N,389.4

**NCCNCO**

ion formed,atom,deprotonation enthalpy (kcal/mol)
NCCNC[O-],O,371.7
NCC[N-]CO,N,378.0

**NCCNCS**

ion formed,atom,deprotonation enthalpy (kcal/mol)
NCCNC[S-],S,349.3
[NH-]CCNCS,N,388.6

**NCCNCc1ccccc1**

ion formed,atom,deprotonation enthalpy (kcal/mol)
NCC[N-]Cc1ccccc1,N,378.3
[NH-]CCNCc1ccccc1,N,388.2

**NCNCC(N)=O**

ion formed,atom,deprotonation enthalpy (kcal/mol)
[NH-]C(=O)CNCN,N,355.3
NCN[CH-]C(N)=O,C,370.7
NC[N-]CC(N)=O,N,371.1
[NH-]CNCC(N)=O,N,382.0